**Bonds broken and formed (computed, isolated molecules, 298.15 K, bond dissociation enthalpies in kcal/mol, ±0.5 kcal/mol)**

CCC1CCCCS1 + Cl (hydrogen chloride) -> CCCl (chloroethane) + C1CCSCC1
Broken: C-C in CCC1CCCCS1 82.6, Cl-H in Cl (hydrogen chloride) 103.0
Formed: C-Cl in CCCl (chloroethane) 84.7, C-H in C1CCSCC1 93.3
ΔH = 185.6 - 178.0 = 7.6 kcal/mol